## Computed conformers (isolated molecules, atoms numbered as in the SMILES, hydrogens last, ±0.1 kcal/mol)

### C[C@H](NC(F)(F)F)C(=O)O

| conformer | shape | ΔE (kcal/mol) |
| --- | --- | --- |
| 1 | C1-C2-N3-C4 153°; C2-N3-C4-F5 -69°; C1-C2-C8-O9 95°; C2-C8-O10-H16 177° | 0.00 |
| 2 | C1-C2-N3-C4 53°; C2-N3-C4-F5 169°; C1-C2-C8-O9 101°; C2-C8-O10-H16 177° | 1.30 |
| 3 | C1-C2-N3-C4 161°; C2-N3-C4-F5 51°; C1-C2-C8-O9 -90°; C2-C8-O10-H16 -178° | 1.32 |
| 4 | C1-C2-N3-C4 -49°; C2-N3-C4-F5 -161°; C1-C2-C8-O9 150°; C2-C8-O10-H16 -176° | 2.53 |
| 5 | C1-C2-N3-C4 100°; C2-N3-C4-F5 -175°; C1-C2-C8-O9 -43°; C2-C8-O10-H16 -3°; hydrogen bond O10-H···N3 1.99 Å | 2.70 |

### C[C@H](NC1CCC1)C(=O)O

| conformer | shape | ΔE (kcal/mol) |
| --- | --- | --- |
| 1 | C1-C2-N3-C4 155°; C2-N3-C4-C5 -176°; C1-C2-C8-O9 -78°; C2-C8-O10-H23 4°; hydrogen bond O10-H···N3 1.93 Å | 0.00 |
| 2 | C1-C2-N3-C4 169°; C2-N3-C4-C5 73°; C1-C2-C8-O9 84°; C2-C8-O10-H23 176° | 0.74 |
| 3 | C1-C2-N3-C4 85°; C2-N3-C4-C5 -179°; C1-C2-C8-O9 -37°; C2-C8-O10-H23 -4°; hydrogen bond O10-H···N3 1.90 Å | 1.02 |
| 4 | C1-C2-N3-C4 84°; C2-N3-C4-C5 176°; C1-C2-C8-O9 -37°; C2-C8-O10-H23 -4°; hydrogen bond O10-H···N3 1.90 Å | 1.32 |
| 5 | C1-C2-N3-C4 -44°; C2-N3-C4-C5 83°; C1-C2-C8-O9 -30°; C2-C8-O10-H23 -5°; hydrogen bond O10-H···N3 1.92 Å | 1.44 |